Calculated acidities of CC(=O)c1ccc(C2CCC2)o1 (gas phase, 298.15 K, machine-learned potential, ±2 kJ/mol):

| ion formed | atom | deprotonation enthalpy (kJ/mol) |
| --- | --- | --- |
| [CH2-]C(=O)c1ccc(C2CCC2)o1 | C | 1519.7 |